## Computed enthalpies of isomers of C8H12O3 (isolated molecules, 298.15 K, ±0.009 eV)

{"isomer": "O=C[C@H]1CC[C@H](CCO)C1=O", "relative_enthalpy_ev": 0.011}
{"isomer": "O=C[C@H]1CC[C@@H](CCO)C1=O", "relative_enthalpy_ev": 0.000}